**Conformers (calculated, isolated molecules, atoms numbered as in the SMILES, hydrogens last, from a machine-learned potential, ±0.4 kJ/mol)**

O=C(Oc1ccsc1)c1n[nH]c(S(=O)(=O)NC(F)(F)F)n1:

| conformer | shape | ΔE (kJ/mol) |
| --- | --- | --- |
| 1 | O1-C2-O3-C4 0°; C2-O3-C4-C5 178°; O1-C2-C9-N10 -177°; N11-C12-S13-O14 -125°; C12-S13-N16-C17 -71° | 0.00 |
| 2 | O1-C2-O3-C4 0°; C2-O3-C4-C5 -177°; O1-C2-C9-N10 5°; N11-C12-S13-O14 128°; C12-S13-N16-C17 71° | 0.70 |
| 3 | O1-C2-O3-C4 1°; C2-O3-C4-C5 -49°; O1-C2-C9-N10 -173°; N11-C12-S13-O14 -127°; C12-S13-N16-C17 -71° | 3.83 |
| 4 | O1-C2-O3-C4 0°; C2-O3-C4-C5 -46°; O1-C2-C9-N10 178°; N11-C12-S13-O14 126°; C12-S13-N16-C17 71° | 4.04 |
| 5 | O1-C2-O3-C4 0°; C2-O3-C4-C5 -50°; O1-C2-C9-N10 -3°; N11-C12-S13-O14 124°; C12-S13-N16-C17 71° | 4.79 |

O=C(Oc1ccsn1)C1CCCC1:

| conformer | shape | ΔE (kJ/mol) |
| --- | --- | --- |
| 1 | O1-C2-O3-C4 -1°; C2-O3-C4-C5 47°; O1-C2-C9-C10 107° | 0.00 |
| 2 | O1-C2-O3-C4 3°; C2-O3-C4-C5 41°; O1-C2-C9-C10 14° | 0.23 |
| 3 | O1-C2-O3-C4 -2°; C2-O3-C4-C5 -46°; O1-C2-C9-C10 96° | 0.55 |
| 4 | O1-C2-O3-C4 1°; C2-O3-C4-C5 39°; O1-C2-C9-C10 -110° | 0.85 |
| 5 | O1-C2-O3-C4 -1°; C2-O3-C4-C5 37°; O1-C2-C9-C10 -135° | 1.74 |

O=C(Oc1cn[nH]c1)[C@H]1CC[C@H]([N+](=O)[O-])CCC[C@H]1Cl:

| conformer | shape | ΔE (kJ/mol) |
| --- | --- | --- |
| 1 | O1-C2-O3-C4 2°; C2-O3-C4-C5 -179°; O1-C2-C9-C10 -121°; C11-C12-N13-O14 -87° | 0.00 |
| 2 | O1-C2-O3-C4 2°; C2-O3-C4-C5 -176°; O1-C2-C9-C10 173°; C11-C12-N13-O14 -78° | 2.07 |
| 3 | O1-C2-O3-C4 -2°; C2-O3-C4-C5 177°; O1-C2-C9-C10 -4°; C11-C12-N13-O14 -48° | 3.79 |
| 4 | O1-C2-O3-C4 -2°; C2-O3-C4-C5 -179°; O1-C2-C9-C10 -7°; C11-C12-N13-O14 -75° | 4.49 |
| 5 | O1-C2-O3-C4 1°; C2-O3-C4-C5 177°; O1-C2-C9-C10 137°; C11-C12-N13-O14 -84° | 6.33 |

O=C(Oc1cn[nH]c1)[C@H]1CC[C@@H]([N+](=O)[O-])CCC[C@H]1Cl:

| conformer | shape | ΔE (kJ/mol) |
| --- | --- | --- |
| 1 | O1-C2-O3-C4 -3°; C2-O3-C4-C5 177°; O1-C2-C9-C10 -4°; C11-C12-N13-O14 62° | 0.00 |
| 2 | O1-C2-O3-C4 -1°; C2-O3-C4-C5 179°; O1-C2-C9-C10 -62°; C11-C12-N13-O14 164° | 3.58 |
| 3 | O1-C2-O3-C4 0°; C2-O3-C4-C5 173°; O1-C2-C9-C10 -65°; C11-C12-N13-O14 74° | 5.26 |
| 4 | O1-C2-O3-C4 -2°; C2-O3-C4-C5 -6°; O1-C2-C9-C10 -60°; C11-C12-N13-O14 -108° | 10.79 |

O=C(Oc1cn[nH]c1)[C@H]1CC[C@@H]([N+](=O)[O-])CCC[C@@H]1Cl:

| conformer | shape | ΔE (kJ/mol) |
| --- | --- | --- |
| 1 | O1-C2-O3-C4 0°; C2-O3-C4-C5 176°; O1-C2-C9-C10 -78°; C11-C12-N13-O14 -116° | 0.00 |
| 2 | O1-C2-O3-C4 1°; C2-O3-C4-C5 178°; O1-C2-C9-C10 -91°; C11-C12-N13-O14 -93° | 0.07 |
| 3 | O1-C2-O3-C4 2°; C2-O3-C4-C5 179°; O1-C2-C9-C10 -127°; C11-C12-N13-O14 -140° | 0.90 |
| 4 | O1-C2-O3-C4 3°; C2-O3-C4-C5 179°; O1-C2-C9-C10 98°; C11-C12-N13-O14 -90° | 1.35 |
| 5 | O1-C2-O3-C4 -1°; C2-O3-C4-C5 2°; O1-C2-C9-C10 -75°; C11-C12-N13-O14 -119° | 6.40 |

O=C(Oc1cnc(B(O)O)nc1)n1cccn1:

| conformer | shape | ΔE (kJ/mol) |
| --- | --- | --- |
| 1 | O1-C2-O3-C4 1°; C2-O3-C4-C5 131°; N6-C7-B8-O9 -180°; C7-B8-O9-H19 0°; C7-B8-O10-H20 0° | 0.00 |
| 2 | O1-C2-O3-C4 -1°; C2-O3-C4-C5 -132°; N6-C7-B8-O9 180°; C7-B8-O9-H19 0°; C7-B8-O10-H20 0° | 6.79 |
| 3 | O1-C2-O3-C4 -137°; C2-O3-C4-C5 43°; N6-C7-B8-O9 180°; C7-B8-O9-H19 0°; C7-B8-O10-H20 0° | 18.88 |
| 4 | O1-C2-O3-C4 1°; C2-O3-C4-C5 -51°; N6-C7-B8-O9 6°; C7-B8-O9-H19 -180°; C7-B8-O10-H20 -180° | 40.06 |